## Calculated geometry of C=Cc1ccc([C@](F)(/C=N/O)S(N)(=O)=O)n1CN, C9H13FN4O3S (isolated molecules, Å, at the energy minimum)

31
C=Cc1ccc([C@](F)(/C=N/O)S(N)(=O)=O)n1CN C9H13FN4O3S
C -0.663 1.288 0.750
C 0.386 1.417 1.678
H 4.107 0.614 3.387
C 1.468 0.715 1.178
N -2.527 -1.667 -0.002
C 2.008 -0.735 -0.791
H 0.384 2.000 2.583
H 2.708 -1.868 0.752
H 1.543 -0.917 -1.750
C 2.805 0.561 1.733
H -3.299 -1.017 -0.091
C 3.091 0.692 3.033
F -0.205 0.057 -2.628
O -2.437 -1.907 -2.458
N 1.104 0.152 -0.023
N 2.319 -1.986 -0.173
C -0.201 0.501 -0.291
H -1.852 1.882 -2.414
H -1.641 1.734 0.809
O -0.459 -2.463 -1.055
S -1.604 -1.659 -1.335
H -1.984 -1.521 0.839
H 2.925 -0.173 -0.958
C -2.101 1.046 -1.768
O -4.100 1.937 -1.652
H 1.493 -2.565 -0.117
C -0.986 0.076 -1.482
H 2.317 0.880 3.763
N -3.260 0.897 -1.269
H 3.611 0.350 1.040
H -4.949 1.679 -1.286

Rotational constants (GHz): 0.640, 0.293, 0.240